## Electron affinities of radicals, calculated (isolated molecules, 298.15 K, ±2 kJ/mol)

radical	anion	electron affinity (kJ/mol)
CN(CCN)C(=O)CC[NH]	CN(CCN)C(=O)CC[NH-]	90.5
CN(CC[NH])C(=O)CCN	CN(CC[NH-])C(=O)CCN	120.8
CN(CCN)C(=O)[CH]CN	CN(CCN)C(=O)[CH-]CN	163.7
[CH2]C(=O)NCCC(C)C(C)=O	[CH2-]C(=O)NCCC(C)C(C)=O	169.3
CN(CS)C(=O)C[CH]C#N	CN(CS)C(=O)C[CH-]C#N	173.2
C[C](CCNC(C)=O)C(C)=O	CC(=O)NCC[C-](C)C(C)=O	211.7
CN(CS)C(=O)[CH]CC#N	CN(CS)C(=O)[CH-]CC#N	230.4
[CH2]C(=O)C(C)CCNC(C)=O	[CH2-]C(=O)C(C)CCNC(C)=O	243.0
CC(=O)[N]CCC(C)C(C)=O	CC(=O)[N-]CCC(C)C(C)=O	280.4
CN(C[S])C(=O)CCC#N	CN(C[S-])C(=O)CCC#N	281.1